## Computed effects of one substituent (gas phase, 298.15 K, from a machine-learned potential, ±0.6 kcal/mol)

### Bond dissociation enthalpy

| substituent | molecule | product | bond dissociation enthalpy (kcal/mol) |
| --- | --- | --- | --- |
| H | BrC1C=CCC1 | Br[C]1C=CCC1 + [H] | 86.1 |
| 4-fluorophenyl | Fc1ccc(C2=CCCC2Br)cc1 | Fc1ccc(C2=CCC[C]2Br)cc1 + [H] | 87.1 |
| phenoxy | BrC1CCC=C1Oc1ccccc1 | Br[C]1CCC=C1Oc1ccccc1 + [H] | 88.0 |
| methoxy | COC1=CCCC1Br | COC1=CCC[C]1Br + [H] | 88.3 |
| methylsulfonyl | CS(=O)(=O)C1=CCCC1Br | CS(=O)(=O)C1=CCC[C]1Br + [H] | 89.4 |
| acetyl | CC(=O)C1=CCCC1Br | CC(=O)C1=CCC[C]1Br + [H] | 89.9 |

| substituent | molecule | product | bond dissociation enthalpy (kcal/mol) |
| --- | --- | --- | --- |
| phenyl | N#CCSCc1ccccc1 | N#CC[S] + [CH2]c1ccccc1 | 66.2 |
| formyl | N#CCSCC=O | N#CC[S] + [CH2]C=O | 68.7 |
| mercapto | N#CCSCS | N#CC[S] + [CH2]S | 70.2 |
| dimethylamino | CN(C)CSCC#N | [CH2]N(C)C + N#CC[S] | 70.3 |
| acetyl | CC(=O)CSCC#N | [CH2]C(C)=O + N#CC[S] | 70.5 |
| amino | N#CCSCN | N#CC[S] + [CH2]N | 70.8 |
| methoxycarbonyl | COC(=O)CSCC#N | [CH2]C(=O)OC + N#CC[S] | 71.6 |
| acetamido | CC(=O)NCSCC#N | [CH2]NC(C)=O + N#CC[S] | 72.4 |
| chloro | N#CCSCCl | N#CC[S] + [CH2]Cl | 73.5 |
| nitro | N#CCSC[N+](=O)[O-] | N#CC[S] + [CH2][N+](=O)[O-] | 73.7 |
| hydroxy | N#CCSCO | N#CC[S] + [CH2]O | 74.5 |
| bromo | N#CCSCBr | N#CC[S] + [CH2]Br | 74.9 |
| methyl | CCSCC#N | [CH2]C + N#CC[S] | 76.1 |
| H | CSCC#N | [CH3] + N#CC[S] | 76.2 |
| ethyl | CCCSCC#N | [CH2]CC + N#CC[S] | 76.6 |
| isopropyl | CC(C)CSCC#N | [CH2]C(C)C + N#CC[S] | 77.1 |
| fluoro | N#CCSCF | N#CC[S] + [CH2]F | 77.1 |
| hydroxymethyl | N#CCSCCO | N#CC[S] + [CH2]CO | 77.6 |
| aminomethyl | N#CCSCCN | N#CC[S] + [CH2]CN | 78.1 |
| methylsulfonyl | CS(=O)(=O)CSCC#N | [CH2]S(C)(=O)=O + N#CC[S] | 78.7 |

### Loss of hydrogen from the alcohol

| substituent | molecule | product | reaction enthalpy (kcal/mol) |
| --- | --- | --- | --- |
| cyclobutyl | OCC(CC1CCC1)C1CCC1 | O=CC(CC1CCC1)C1CCC1 + [H][H] | 16.6 |
| H | CC(CO)C1CCC1 | CC(C=O)C1CCC1 + [H][H] | 16.9 |
| dimethylphosphino | CP(C)CC(CO)C1CCC1 | CP(C)CC(C=O)C1CCC1 + [H][H] | 17.3 |
| 4-methylphenyl | Cc1ccc(CC(CO)C2CCC2)cc1 | Cc1ccc(CC(C=O)C2CCC2)cc1 + [H][H] | 17.6 |
| 2-thienyl | OCC(Cc1cccs1)C1CCC1 | O=CC(Cc1cccs1)C1CCC1 + [H][H] | 18.0 |
| isopropenyl | C=C(C)CC(CO)C1CCC1 | C=C(C)CC(C=O)C1CCC1 + [H][H] | 18.1 |
| chloro | OCC(CCl)C1CCC1 | O=CC(CCl)C1CCC1 + [H][H] | 19.0 |
| carboxy | O=C(O)CC(CO)C1CCC1 | O=CC(CC(=O)O)C1CCC1 + [H][H] | 19.1 |